# Conformers, calculated (isolated molecules, atoms numbered as in the SMILES, hydrogens last, from a machine-learned potential, ±0.4 kJ/mol)

## CC[C@@H]1CC[C@@H](/N=C/c2ncno2)[C@H]2[C@H]([N+](=O)[O-])C[C@]12Cl

{"conformer": "1", "shape": "C1-C2-C3-C4 -165°; C5-C6-N7-C8 -117°; N7-C8-C9-N10 -179°; C14-C15-N16-O17 -153°", "relative_energy_kj_per_mol": 0.0}
{"conformer": "2", "shape": "C1-C2-C3-C4 -61°; C5-C6-N7-C8 -116°; N7-C8-C9-N10 -179°; C14-C15-N16-O17 29°", "relative_energy_kj_per_mol": 0.5}
{"conformer": "3", "shape": "C1-C2-C3-C4 -157°; C5-C6-N7-C8 -134°; N7-C8-C9-N10 -178°; C14-C15-N16-O17 -140°; C2 on C3 axial; N7 on C6 axial; C15 on C14 equatorial; C19 on C20 equatorial; Cl21 on C20 axial", "relative_energy_kj_per_mol": 0.9}
{"conformer": "4", "shape": "C1-C2-C3-C4 -165°; C5-C6-N7-C8 -123°; N7-C8-C9-N10 3°; C14-C15-N16-O17 45°", "relative_energy_kj_per_mol": 5.9}

## CC[C@@H]1CC[C@@H](/N=C\c2ncno2)[C@H]2[C@@H]([N+](=O)[O-])C[C@]12Cl

{"conformer": "1", "shape": "C1-C2-C3-C4 -60°; C5-C6-N7-C8 -141°; N7-C8-C9-N10 177°; C14-C15-N16-O17 138°; C2 on C3 axial; N7 on C6 axial; C15 on C14 equatorial; C19 on C20 equatorial; Cl21 on C20 axial", "relative_energy_kj_per_mol": 0.0}
{"conformer": "2", "shape": "C1-C2-C3-C4 -155°; C5-C6-N7-C8 -140°; N7-C8-C9-N10 4°; C14-C15-N16-O17 137°; C2 on C3 axial; N7 on C6 axial; C15 on C14 equatorial; C19 on C20 equatorial; Cl21 on C20 axial", "relative_energy_kj_per_mol": 0.3}
{"conformer": "3", "shape": "C1-C2-C3-C4 -67°; C5-C6-N7-C8 -93°; N7-C8-C9-N10 12°; C14-C15-N16-O17 133°; C2 on C3 axial; N7 on C6 axial; C15 on C14 equatorial; C19 on C20 equatorial; Cl21 on C20 axial", "relative_energy_kj_per_mol": 3.7}
{"conformer": "4", "shape": "C1-C2-C3-C4 -60°; C5-C6-N7-C8 -150°; N7-C8-C9-N10 -7°; C14-C15-N16-O17 111°", "relative_energy_kj_per_mol": 5.9}

## CC[C@@H]1CC[C@H](/N=C/c2ncno2)[C@@H]2[C@@H]([N+](=O)[O-])C[C@]12Cl

{"conformer": "1", "shape": "C1-C2-C3-C4 -74°; C5-C6-N7-C8 117°; N7-C8-C9-N10 -179°; C14-C15-N16-O17 38°", "relative_energy_kj_per_mol": 0.0}
{"conformer": "2", "shape": "C1-C2-C3-C4 -64°; C5-C6-N7-C8 107°; N7-C8-C9-N10 179°; C14-C15-N16-O17 -44°", "relative_energy_kj_per_mol": 0.5}
{"conformer": "3", "shape": "C1-C2-C3-C4 -55°; C5-C6-N7-C8 121°; N7-C8-C9-N10 -179°; C14-C15-N16-O17 27°", "relative_energy_kj_per_mol": 1.8}
{"conformer": "4", "shape": "C1-C2-C3-C4 -71°; C5-C6-N7-C8 117°; N7-C8-C9-N10 4°; C14-C15-N16-O17 -146°", "relative_energy_kj_per_mol": 6.0}